## Computed vibrations (isolated molecules, harmonic)

### CC(=O)OCOC(=O)NCC1CC1, C8H13NO4

Harmonic vibrations (cm^-1): 20, 36, 48, 61, 74, 80, 83, 139, 197, 244, 284, 330, 362, 374, 456, 460, 523, 588, 623, 670, 701, 782, 789, 807, 849, 853, 887, 952, 964, 1005, 1034, 1054, 1055, 1074, 1082, 1084, 1135, 1166, 1192, 1200, 1204, 1230, 1242, 1278, 1326, 1354, 1375, 1409, 1438, 1457, 1476, 1480, 1484, 1487, 1492, 1521, 1565, 1803, 1819, 3059, 3067, 3114, 3128, 3142, 3145, 3151, 3158, 3184, 3203, 3233, 3247, 3660
Zero-point energy: 134.7 kcal/mol
Entropy at 298.15 K (vibrations below 60 cm^-1 counted as 60): 505.3 J/(mol K)
Rotational constants (GHz): 1.444, 0.371, 0.335

### CS(=O)(=O)[C@]12CCC[C@]1(C(=O)Oc1cn[nH]c1)CCO2, C12H16N2O5S

Harmonic vibrations (cm^-1): 21, 37, 53, 60, 79, 142, 167, 179, 186, 228, 243, 253, 258, 287, 304, 330, 344, 361, 374, 382, 403, 428, 479, 517, 518, 550, 596, 632, 643, 687, 697, 712, 747, 760, 778, 809, 812, 837, 852, 859, 886, 902, 937, 940, 962, 968, 971, 980, 987, 1017, 1044, 1062, 1070, 1125, 1149, 1160, 1179, 1190, 1203, 1218, 1221, 1233, 1250, 1255, 1270, 1275, 1308, 1315, 1321, 1330, 1346, 1350, 1354, 1389, 1402, 1438, 1452, 1463, 1487, 1498, 1506, 1510, 1517, 1520, 1612, 1782, 3063, 3069, 3085, 3090, 3093, 3102, 3125, 3147, 3150, 3163, 3166, 3169, 3201, 3265, 3322, 3690
Zero-point energy: 179.9 kcal/mol
Entropy at 298.15 K (vibrations below 60 cm^-1 counted as 60): 561.5 J/(mol K)
Rotational constants (GHz): 0.788, 0.201, 0.185

### O=C[C@H](Cc1ccc(C(F)(F)F)cc1)[C@H]1CO1, C12H11F3O2

Harmonic vibrations (cm^-1): 10, 28, 33, 47, 76, 86, 124, 167, 174, 198, 246, 304, 335, 345, 374, 409, 415, 417, 490, 536, 584, 595, 615, 646, 695, 745, 776, 782, 843, 856, 864, 866, 893, 916, 966, 976, 992, 1038, 1047, 1068, 1091, 1105, 1133, 1154, 1166, 1175, 1176, 1206, 1207, 1221, 1236, 1274, 1293, 1303, 1337, 1348, 1359, 1377, 1412, 1447, 1450, 1492, 1532, 1561, 1629, 1669, 1775, 2957, 3020, 3059, 3108, 3115, 3118, 3174, 3180, 3209, 3211, 3214
Zero-point energy: 131.6 kcal/mol
Entropy at 298.15 K (vibrations below 60 cm^-1 counted as 60): 531.2 J/(mol K)
Rotational constants (GHz): 1.072, 0.207, 0.192